Geometry and vibrations of C=CC/C=C/[C@H](C=O)C(F)(F)F, C8H9F3O, computed (gas phase, Å, at the energy minimum):

Harmonic vibrations (cm^-1): 30, 45, 54, 67, 78, 135, 183, 208, 221, 308, 325, 370, 405, 427, 449, 540, 564, 592, 695, 717, 785, 866, 907, 934, 945, 997, 1004, 1024, 1038, 1085, 1131, 1140, 1155, 1212, 1243, 1256, 1280, 1315, 1323, 1338, 1363, 1389, 1422, 1458, 1480, 1697, 1717, 1786, 2959, 3024, 3061, 3107, 3143, 3149, 3153, 3172, 3238
Zero-point energy: 411.0 kJ/mol
Entropy at 298.15 K (vibrations below 60 cm^-1 counted as 60): 475.9 J/(mol K)
Rotational constants (GHz): 1.333, 0.496, 0.432

21
C8H9F3O
C 1.2752 2.0494 -0.8307
H 1.7767 1.8096 -2.8627
C 2.0525 0.8956 -0.2809
H -2.2602 -1.8090 -0.9042
C -2.0451 -0.8602 1.6837
C 1.2331 2.3790 -2.1200
H 2.6644 0.4519 -1.0704
C -0.9130 -1.3901 0.8298
H 0.6578 3.2255 -2.4653
H 0.7125 2.6364 -0.1128
C -1.4697 -2.2646 -0.2848
H 1.7322 -0.9318 0.9160
O -1.0508 -3.3688 -0.5135
H -0.2860 -2.0157 1.4630
H -0.6698 0.4630 -0.3573
F -2.8539 -0.0518 0.9836
C -0.1192 -0.2684 0.2226
H 2.7518 1.2549 0.4793
C 1.2049 -0.1786 0.3396
F -1.5938 -0.1678 2.7290
F -2.7997 -1.8585 2.1562